Heats of reaction, computed (isolated molecules, 298.15 K, machine-learned potential, ±3 kJ/mol)

reaction	heat of reaction (kJ/mol)	Gibbs energy of reaction (kJ/mol)	log10 K
CC(=O)C1CCCSC1 + ClCl = CC(=O)C1CSCC(Cl)C1 + Cl	-132	-130	22.7
CC(=O)C1CCCSC1 + CN = CN=C(C)C1CCCSC1 + O	-3	2	-0.4
CC(=O)C1CCCSC1 + OO = CC(=O)C1CCCS(=O)C1 + O	-223	-217	37.9
CC(=O)C1CCCSC1 + C#N = CC(O)(C#N)C1CCCSC1	-42	8	-1.4
CC(=O)C1CCCSC1 + CO = COC(C)(O)C1CCCSC1	-32	26	-4.5
CC(=O)C1CCCSC1 + NO = CC(=NO)C1CCCSC1 + O	-46	-39	6.8
CC(=O)C1CCCSC1 + ClCl = CC(=O)C1(Cl)CCCSC1 + Cl	-133	-127	22.2
CC(=O)C1CCCSC1 + [H][H] = CC(O)C1CCCSC1	-56	-17	2.9
C#CCC=COC(C=C)CC(C)=O + C = C#CCC=COC(C)C=C + CC(C)=O	10	-1	0.1
C#CCC=COC(C=C)CC(C)=O + CN = C#CCC=COC(C=C)CC(C)=NC + O	3	8	-1.4
C#CCC=COC(C=C)CC(C)=O + Br = C#CCC(Br)COC(C=C)CC(C)=O	-58	-10	1.8
C#CCC=COC(C=C)CC(C)=O + NO = C#CCC=COC(C=C)CC(C)=NO + O	-42	-33	5.8
C#CCC=COC(C=C)CC(C)=O + O = C#CCC=COC(CC(C)=O)C(C)O	-55	-4	0.7
C#CCC=COC(C=C)CC(C)=O + [H][H] = C#CCC=COC(C=C)CC(C)O	-55	-16	2.7
C#CCC=COC(C=C)CC(C)=O + C#N = C#CCC=COC(C=C)CC(C)(O)C#N	-50	1	-0.3
C#CCC=COC(C=C)CC(C)=O + [H][H] = C#CCCCOC(C=C)CC(C)=O	-119	-80	14.1
O=Cc1cc(-c2ccccc2)on1 + O[N+](=O)[O-] = O=Cc1cc(-c2ccccc2[N+](=O)[O-])on1 + O	-96	-90	15.7
O=Cc1cc(-c2ccccc2)on1 + O[N+](=O)[O-] = O=Cc1cc(-c2cccc([N+](=O)[O-])c2)on1 + O	-121	-115	20.2
O=Cc1cc(-c2ccccc2)on1 + ClCl = O=Cc1cc(-c2ccc(Cl)cc2)on1 + Cl	-121	-119	20.8
O=Cc1cc(-c2ccccc2)on1 + NO = ON=Cc1cc(-c2ccccc2)on1 + O	-62	-56	9.8
O=Cc1cc(-c2ccccc2)on1 + O = OC(O)c1cc(-c2ccccc2)on1	-22	24	-4.3
O=Cc1cc(-c2ccccc2)on1 + OO = O=C(O)c1cc(-c2ccccc2)on1 + O	-358	-352	61.6
O=Cc1cc(-c2ccccc2)on1 + CN = CN=Cc1cc(-c2ccccc2)on1 + O	-31	-26	4.5